Reaction thermochemistry (computed, gas phase, 298.15 K, ±0.4 kcal/mol):

| reaction | reaction enthalpy (kcal/mol) | ΔG (kcal/mol) |
| --- | --- | --- |
| N#CC=N + C → C#N + CC=N | 2.6 | 2.2 |